A molecule relaxed and distorted, calculated positions (Å). Atoms in the order of the SMILES, hydrogens last

CC#CCC(=O)/C=C/COC

1.680 eV higher:
atom,x (Å),y (Å),z (Å)
C1,-1.845,-3.613,-0.097
C2,-0.614,-2.997,-0.581
C3,0.284,-2.555,-0.934
C4,1.646,-1.858,-1.420
C5,2.071,-0.724,-0.493
O6,3.198,-0.680,-0.047
C7,1.046,0.310,-0.207
C8,1.335,1.338,0.593
C9,0.391,2.433,0.939
O10,-0.840,2.253,0.291
C11,-1.750,3.277,0.621
H12,-2.186,-3.120,0.812
H13,-2.635,-3.539,-0.841
H14,-1.685,-4.666,0.128
H15,2.465,-2.572,-1.467
H16,1.508,-1.433,-2.419
H17,0.069,0.211,-0.656
H18,2.325,1.392,1.033
H19,0.251,2.457,2.029
H20,0.836,3.398,0.659
H21,-1.365,4.258,0.324
H22,-2.672,3.077,0.084
H23,-1.955,3.291,1.696

Relaxed:
atom,x (Å),y (Å),z (Å)
C1,-1.845,-3.613,-0.097
C2,-0.614,-2.997,-0.581
C3,0.407,-2.495,-0.982
C4,1.646,-1.858,-1.420
C5,2.071,-0.724,-0.493
O6,3.198,-0.680,-0.047
C7,1.046,0.310,-0.207
C8,1.335,1.338,0.593
C9,0.391,2.433,0.939
O10,-0.840,2.253,0.291
C11,-1.750,3.277,0.621
H12,-2.186,-3.120,0.812
H13,-2.635,-3.539,-0.841
H14,-1.685,-4.666,0.128
H15,2.465,-2.572,-1.467
H16,1.508,-1.433,-2.419
H17,0.069,0.211,-0.656
H18,2.325,1.392,1.033
H19,0.251,2.457,2.029
H20,0.836,3.398,0.659
H21,-1.365,4.258,0.324
H22,-2.672,3.077,0.084
H23,-1.955,3.291,1.696